Computed positions (Å) and forces (eV/Å, ±0.009), a distorted molecule. Atoms in the order of the SMILES, hydrogens last

COc1ccc([C@@H]2CC[C@@H](C#N)C2)cc1:

Energy above the relaxed shape: 11.549 eV

atom	x (Å)	y (Å)	z (Å)	Fx (eV/Å)	Fy (eV/Å)	Fz (eV/Å)
C1	-0.890	4.683	2.222	-15.517	-5.909	-0.752
O2	-1.127	3.336	2.575	0.499	-1.164	-0.129
C3	-0.748	2.260	1.709	0.892	11.329	-4.170
C4	-1.164	1.174	2.130	3.226	-8.264	-7.015
C5	-0.602	0.071	1.114	-7.461	-1.916	12.504
C6	-0.082	0.324	0.058	3.799	-9.873	-9.024
C7	0.321	-1.022	-1.083	0.476	3.879	5.257
C8	-0.909	-2.009	-1.238	1.472	3.556	-4.330
C9	-0.170	-3.250	-1.159	-4.104	-3.189	1.776
C10	1.204	-3.068	-0.956	6.504	0.232	-3.215
C11	1.967	-3.029	-2.334	-1.475	1.976	-4.262
N12	2.093	-2.880	-3.525	0.154	-0.770	4.213
C13	1.545	-1.745	-0.253	-7.274	-2.214	0.130
C14	0.138	1.425	-0.460	3.646	14.216	-6.108
C15	-0.214	2.613	0.173	-1.331	-4.408	5.463
H16	-1.182	5.209	2.958	-1.560	3.881	5.256
H17	-0.112	4.751	1.923	17.482	2.152	-5.706
H18	-1.533	4.913	1.346	-0.069	0.184	0.399
H19	-1.447	0.819	2.966	-2.334	-1.682	5.815
H20	-0.908	-0.945	1.417	0.429	0.392	-0.195
H21	0.782	-0.543	-1.973	-0.948	-0.466	0.387
H22	-1.870	-1.898	-0.631	1.627	0.151	-1.080
H23	-0.932	-1.849	-2.402	-1.715	-0.027	1.957
H24	-0.530	-4.036	-1.840	0.631	0.231	0.179
H25	-0.466	-3.550	-0.171	-0.256	-1.250	0.799
H26	1.672	-3.989	-0.834	0.673	-1.907	2.608
H27	1.246	-1.742	0.825	0.177	-0.311	-0.861
H28	2.452	-1.351	-0.320	3.719	1.479	-0.924
H29	0.796	1.764	-1.419	-1.782	-1.839	1.731
H30	-0.140	3.610	-0.089	0.419	1.535	-0.703

Bond to hydrogen, length, relaxed length, force on H away from its neighbour:
C1–H16 0.951 1.084 6.696
C1–H17 0.836 1.091 18.480
C1–H18 1.111 1.091 -0.237
C4–H19 0.951 1.081 6.432
C5–H20 1.103 1.083 -0.533
C7–H21 1.111 1.091 -0.904
C8–H22 1.142 1.089 -1.928
C8–H23 1.175 1.088 -1.909
C9–H24 1.101 1.087 -0.482
C9–H25 1.074 1.090 1.155
C10–H26 1.040 1.089 2.297
C13–H27 1.119 1.091 -0.878
C13–H28 0.991 1.088 4.054
C14–H29 1.211 1.082 -2.853
C15–H30 1.034 1.078 1.689